Enthalpies of isomers of C9H4ClF3O (computed, isolated molecules, 298.15 K, ±3 kJ/mol):

isomer,relative enthalpy (kJ/mol)
FC(F)(F)c1ccc2cc(Cl)oc2c1,0.0
FC(F)(F)c1cc2ccc(Cl)cc2o1,3.2